Calculated positions (Å), a relaxed molecule. Atoms in the order of the SMILES, hydrogens last

atom x y z
C1 1.625 -2.725 -1.089
N2 1.660 -1.497 -0.258
C3 1.729 -1.885 1.172
O4 2.766 -0.767 -0.587
C5 0.411 -0.709 -0.534
C6 0.371 0.614 0.198
C7 -0.786 1.454 -0.298
C8 -2.231 0.985 0.001
C9 -2.617 2.464 0.224
C10 -1.118 2.771 0.438
H11 2.546 -3.263 -0.894
H12 0.753 -3.334 -0.844
H13 1.603 -2.406 -2.125
H14 1.841 -0.977 1.751
H15 0.834 -2.434 1.467
H16 2.618 -2.497 1.288
H17 0.433 -0.537 -1.608
H18 -0.451 -1.334 -0.286
H19 1.326 1.115 0.036
H20 0.246 0.459 1.272
H21 -0.678 1.650 -1.367
H22 -2.261 0.428 0.940
H23 -2.764 0.423 -0.763
H24 -3.305 2.692 1.034
H25 -2.987 2.916 -0.694
H26 -0.719 3.697 0.032
H27 -0.848 2.697 1.492

Bonds of each atom but hydrogen, with their lengths:
C1: N2 1.483, H11 1.084, H12 1.091, H13 1.084
N2: C1 1.483, C3 1.483, O4 1.365, C5 1.502
C3: N2 1.483, H14 1.083, H15 1.091, H16 1.086
O4: N2 1.365
C5: N2 1.502, C6 1.513, H17 1.088, H18 1.093
C6: C5 1.513, C7 1.513, H19 1.091, H20 1.092
C7: C6 1.513, C8 1.548, C10 1.545, H21 1.092
C8: C7 1.548, C9 1.545, H22 1.092, H23 1.088
C9: C8 1.545, C10 1.545, H24 1.087, H25 1.088
C10: C7 1.545, C9 1.545, H26 1.087, H27 1.091

SMILES: C[N+](C)([O-])CCC1CCC1